**Conformers of C[C@@H]1[C@@H](/C=N/O)[C@H](C)[C@H]1[N+](=O)[O-] (calculated, gas phase, atoms numbered as in the SMILES, hydrogens last, ±0.4 kJ/mol)**

| conformer | shape | ΔE (kJ/mol) |
| --- | --- | --- |
| 1 | C2-C3-C4-N5 -127°; C4-N5-O6-H19 180°; C7-C9-N10-O11 147° | 0.00 |
| 2 | C2-C3-C4-N5 -2°; C4-N5-O6-H19 -180°; C7-C9-N10-O11 147° | 1.95 |